**Vibrations, computed (isolated molecules, harmonic)**

**O=C(Nc1cn[nH]n1)Nc1ncccn1, C7H7N7O**

Harmonic vibrations (cm^-1): 38, 54, 87, 92, 104, 203, 212, 279, 355, 369, 409, 422, 477, 527, 624, 630, 652, 696, 700, 716, 721, 766, 808, 820, 845, 872, 913, 988, 1005, 1008, 1012, 1023, 1068, 1098, 1121, 1159, 1212, 1227, 1245, 1269, 1305, 1356, 1366, 1425, 1432, 1488, 1516, 1532, 1554, 1623, 1632, 1655, 1777, 3182, 3189, 3234, 3319, 3454, 3630, 3695
Zero-point energy: 425.8 kJ/mol
Entropy at 298.15 K (vibrations below 60 cm^-1 counted as 60): 456.8 J/(mol K)
Rotational constants (GHz): 1.670, 0.304, 0.257

**O=C(Nc1cn[nH]n1)Nc1occ2c1N[C@H]1C[C@H](B(O)O)[C@@]21S, C11H13BN6O4S**

Harmonic vibrations (cm^-1): 16, 30, 42, 48, 53, 81, 93, 105, 132, 134, 171, 188, 244, 249, 284, 292, 328, 332, 334, 341, 395, 428, 444, 448, 455, 472, 496, 541, 546, 569, 584, 587, 606, 629, 678, 687, 693, 720, 722, 746, 754, 757, 765, 783, 828, 829, 850, 883, 913, 959, 974, 989, 992, 1009, 1014, 1036, 1048, 1060, 1073, 1089, 1104, 1136, 1152, 1162, 1165, 1204, 1212, 1229, 1245, 1254, 1268, 1288, 1300, 1332, 1349, 1368, 1383, 1391, 1408, 1439, 1450, 1466, 1487, 1558, 1604, 1616, 1629, 1750, 1761, 2681, 3031, 3056, 3093, 3119, 3279, 3289, 3516, 3539, 3655, 3691, 3786, 3891
Zero-point energy: 699.1 kJ/mol
Entropy at 298.15 K (vibrations below 60 cm^-1 counted as 60): 618.8 J/(mol K)
Rotational constants (GHz): 0.768, 0.096, 0.090